Conformers (calculated, gas phase, atoms numbered as in the SMILES, hydrogens last, machine-learned potential, ±0.1 kcal/mol)

**C=C(CO/C=C\Br)c1ccco1**

conformer	shape	ΔE (kcal/mol)
1	C1-C2-C3-O4 129°; C2-C3-O4-C5 -62°; C3-O4-C5-C6 167°; C1-C2-C8-C9 -175°	0.00
2	C1-C2-C3-O4 -5°; C2-C3-O4-C5 -78°; C3-O4-C5-C6 168°; C1-C2-C8-C9 -179°	0.88
3	C1-C2-C3-O4 -123°; C2-C3-O4-C5 179°; C3-O4-C5-C6 160°; C1-C2-C8-C9 174°	1.43
4	C1-C2-C3-O4 1°; C2-C3-O4-C5 -174°; C3-O4-C5-C6 -174°; C1-C2-C8-C9 -178°	1.66

**C=C(CO/C=C\C#CC)C(F)(F)F**

conformer	shape	ΔE (kcal/mol)
1	C1-C2-C3-O4 -7°; C2-C3-O4-C5 -80°; C3-O4-C5-C6 158°; C1-C2-C10-F11 -6°	0.00
2	C1-C2-C3-O4 2°; C2-C3-O4-C5 -86°; C3-O4-C5-C6 5°; C1-C2-C10-F11 -117°	0.09
3	C1-C2-C3-O4 0°; C2-C3-O4-C5 -180°; C3-O4-C5-C6 0°; C1-C2-C10-F11 0°	0.41
4	C1-C2-C3-O4 1°; C2-C3-O4-C5 -174°; C3-O4-C5-C6 -172°; C1-C2-C10-F11 3°	0.65